Computed bond dissociation enthalpies (isolated molecules, 298.15 K, machine-learned potential, ±0.5 kcal/mol)

**C#CCNC(=O)NCS**

| bond | radicals formed | bond dissociation enthalpy (kcal/mol) |
| --- | --- | --- |
| C-H | [C]#CCNC(=O)NCS + [H] | 133.2 |
| C-C | [C]#C + [CH2]NC(=O)NCS | 116.3 |
| N-H | C#CC[N]C(=O)NCS + [H] | 103.0 |
| N-H | C#CCNC(=O)[N]CS + [H] | 101.8 |
| C-N | C#CC[NH] + O=[C]NCS | 95.6 |
| C-N | C#CCN[C]=O + [NH]CS | 94.8 |
| C-H | C#CCNC(=O)N[CH]S + [H] | 92.8 |
| S-H | C#CCNC(=O)NC[S] + [H] | 88.6 |
| C-N | C#CCNC([NH])=O + [CH2]S | 86.1 |
| C-H | C#C[CH]NC(=O)NCS + [H] | 82.2 |
| C-N | C#C[CH2] + [NH]C(=O)NCS | 78.0 |
| C-S | C#CCNC(=O)N[CH2] + [SH] | 69.8 |

**C=CCNC(=O)NC**

| bond | radicals formed | bond dissociation enthalpy (kcal/mol) |
| --- | --- | --- |
| C-H | [CH]=CCNC(=O)NC + [H] | 111.4 |
| C-H | C=[C]CNC(=O)NC + [H] | 108.9 |
| N-H | C=CC[N]C(=O)NC + [H] | 101.7 |
| N-H | C=CCNC(=O)[N]C + [H] | 101.3 |
| C-H | [CH2]NC(=O)NCC=C + [H] | 94.5 |
| C-N | C=CC[NH] + CN[C]=O | 94.1 |
| C-C | [CH]=C + [CH2]NC(=O)NC | 93.9 |
| C-N | C=CCN[C]=O + C[NH] | 93.7 |
| C-N | C=CCNC([NH])=O + [CH3] | 89.3 |
| C-H | C=C[CH]NC(=O)NC + [H] | 80.0 |
| C-N | [CH2]C=C + CNC([NH])=O | 75.4 |

**CCCNC(=O)NC**

| bond | radicals formed | bond dissociation enthalpy (kcal/mol) |
| --- | --- | --- |
| N-H | CCC[N]C(=O)NC + [H] | 101.5 |
| C-H | [CH2]CCNC(=O)NC + [H] | 101.4 |
| N-H | CCCNC(=O)[N]C + [H] | 100.7 |
| C-H | C[CH]CNC(=O)NC + [H] | 99.1 |
| C-H | [CH2]NC(=O)NCCC + [H] | 93.6 |
| C-N | CCC[NH] + CN[C]=O | 93.5 |
| C-N | CCCN[C]=O + C[NH] | 93.3 |
| C-H | CC[CH]NC(=O)NC + [H] | 93.3 |
| C-N | [CH2]CC + CNC([NH])=O | 90.3 |
| C-C | [CH3] + [CH2]CNC(=O)NC | 90.3 |
| C-N | CCCNC([NH])=O + [CH3] | 88.8 |
| C-C | [CH2]C + [CH2]NC(=O)NC | 82.7 |

**CCCNC(=O)NCC**

| bond | radicals formed | bond dissociation enthalpy (kcal/mol) |
| --- | --- | --- |
| C-H | [CH2]CNC(=O)NCCC + [H] | 102.4 |
| N-H | CCCNC(=O)[N]CC + [H] | 101.6 |
| N-H | CCC[N]C(=O)NCC + [H] | 101.6 |
| C-H | [CH2]CCNC(=O)NCC + [H] | 101.4 |
| C-H | C[CH]CNC(=O)NCC + [H] | 99.5 |
| C-H | CC[CH]NC(=O)NCC + [H] | 93.8 |
| C-N | CCC[NH] + CCN[C]=O | 93.7 |
| C-H | C[CH]NC(=O)NCCC + [H] | 93.6 |
| C-N | CCCN[C]=O + CC[NH] | 93.5 |
| C-N | [CH2]CC + CCNC([NH])=O | 90.3 |
| C-C | [CH3] + [CH2]CNC(=O)NCC | 90.2 |
| C-N | CCCNC([NH])=O + [CH2]C | 89.9 |
| C-C | [CH2]NC(=O)NCCC + [CH3] | 83.7 |
| C-C | [CH2]C + [CH2]NC(=O)NCC | 82.7 |

**CCCNC(=O)NCF**

| bond | radicals formed | bond dissociation enthalpy (kcal/mol) |
| --- | --- | --- |
| C-F | [CH2]NC(=O)NCCC + [F] | 110.7 |
| N-H | CCC[N]C(=O)NCF + [H] | 104.3 |
| N-H | CCCNC(=O)[N]CF + [H] | 104.2 |
| C-H | [CH2]CCNC(=O)NCF + [H] | 101.5 |
| C-H | C[CH]CNC(=O)NCF + [H] | 99.6 |
| C-H | CCCNC(=O)N[CH]F + [H] | 98.7 |
| C-N | CCCNC([NH])=O + [CH2]F | 96.6 |
| C-N | CCC[NH] + O=[C]NCF | 95.9 |
| C-H | CC[CH]NC(=O)NCF + [H] | 94.3 |
| C-N | CCCN[C]=O + [NH]CF | 94.0 |
| C-N | [CH2]CC + [NH]C(=O)NCF | 92.7 |
| C-C | [CH3] + [CH2]CNC(=O)NCF | 90.5 |
| C-C | [CH2]C + [CH2]NC(=O)NCF | 83.8 |

**CCCNC(=O)NCN**

| bond | radicals formed | bond dissociation enthalpy (kcal/mol) |
| --- | --- | --- |
| N-H | CCCNC(=O)[N]CN + [H] | 102.1 |
| N-H | CCCNC(=O)NC[NH] + [H] | 101.9 |
| N-H | CCC[N]C(=O)NCN + [H] | 101.8 |
| C-H | [CH2]CCNC(=O)NCN + [H] | 101.6 |
| C-H | C[CH]CNC(=O)NCN + [H] | 99.6 |
| C-N | CCCN[C]=O + [NH]CN | 94.0 |
| C-H | CC[CH]NC(=O)NCN + [H] | 93.9 |
| C-N | CCC[NH] + NCN[C]=O | 93.9 |
| C-H | CCCNC(=O)N[CH]N + [H] | 92.8 |
| C-N | [CH2]CC + [NH]C(=O)NCN | 90.6 |
| C-C | [CH3] + [CH2]CNC(=O)NCN | 90.4 |
| C-N | CCCNC([NH])=O + [CH2]N | 86.8 |
| C-N | [CH2]NC(=O)NCCC + [NH2] | 83.1 |
| C-C | [CH2]C + [CH2]NC(=O)NCN | 82.9 |

**CCNC(=O)NCC=O**

| bond | radicals formed | bond dissociation enthalpy (kcal/mol) |
| --- | --- | --- |
| N-H | CCNC(=O)[N]CC=O + [H] | 103.7 |
| N-H | CC[N]C(=O)NCC=O + [H] | 102.3 |
| C-H | [CH2]CNC(=O)NCC=O + [H] | 102.3 |
| C-N | CCN[C]=O + [NH]CC=O | 94.9 |
| C-N | CC[NH] + O=[C]NCC=O | 94.9 |
| C-H | C[CH]NC(=O)NCC=O + [H] | 93.0 |
| C-N | [CH2]C + [NH]C(=O)NCC=O | 91.2 |
| C-H | CCNC(=O)NC[C]=O + [H] | 90.7 |
| C-N | CCNC([NH])=O + [CH2]C=O | 84.1 |
| C-C | [CH3] + [CH2]NC(=O)NCC=O | 83.9 |
| C-H | CCNC(=O)N[CH]C=O + [H] | 78.1 |
| C-C | [CH2]NC(=O)NCC + [CH]=O | 78.0 |

**CCNC(=O)NCN**

| bond | radicals formed | bond dissociation enthalpy (kcal/mol) |
| --- | --- | --- |
| C-H | [CH2]CNC(=O)NCN + [H] | 102.3 |
| N-H | CCNC(=O)[N]CN + [H] | 102.2 |
| N-H | CCNC(=O)NC[NH] + [H] | 101.9 |
| N-H | CC[N]C(=O)NCN + [H] | 101.4 |
| C-N | CCN[C]=O + [NH]CN | 94.1 |
| C-N | CC[NH] + NCN[C]=O | 93.9 |
| C-H | C[CH]NC(=O)NCN + [H] | 93.7 |
| C-H | CCNC(=O)N[CH]N + [H] | 92.0 |
| C-N | [CH2]C + [NH]C(=O)NCN | 90.1 |
| C-N | CCNC([NH])=O + [CH2]N | 86.8 |
| C-C | [CH3] + [CH2]NC(=O)NCN | 83.7 |
| C-N | [CH2]NC(=O)NCC + [NH2] | 83.1 |